# Enthalpies of homolysis (computed, gas phase, 298.15 K, from a machine-learned potential, ±0.02 eV)

## C1CC1C1CN=NN1

bond	radicals formed	enthalpy of homolysis (eV)
C-H	[CH]1N=NNC1C1CC1 + [H]	3.628
C-H	C1N=NN[C]1C1CC1 + [H]	3.944
C-C	[CH]1CC1 + [CH]1CN=NN1	3.964
N-H	C1CC1C1CN=N[N]1 + [H]	4.079
C-H	C1C[C]1C1CN=NN1 + [H]	4.644
C-H	[CH]1CC1C1CN=NN1 + [H]	4.732

## C1CNN=N1

bond	radicals formed	enthalpy of homolysis (eV)
C-H	[CH]1CNN=N1 + [H]	3.590
C-H	[CH]1CN=NN1 + [H]	3.933
N-H	C1CN=N[N]1 + [H]	3.995

## C=C(C)C1CN=NN1

bond	radicals formed	enthalpy of homolysis (eV)
C-H	C=C(C)[C]1CN=NN1 + [H]	3.464
C-H	C=C(C)C1[CH]N=NN1 + [H]	3.606
C-H	[CH2]C(=C)C1CN=NN1 + [H]	3.859
C-C	C=[C]C + [CH]1CN=NN1	3.931
N-H	C=C(C)C1CN=N[N]1 + [H]	4.071
C-C	C=[C]C1CN=NN1 + [CH3]	4.370
C-H	[CH]=C(C)C1CN=NN1 + [H]	4.867

## C=C(C)N1CCN=N1

bond	radicals formed	enthalpy of homolysis (eV)
C-H	C=C(C)N1C[CH]N=N1 + [H]	3.471
C-H	C=C(C)N1[CH]CN=N1 + [H]	3.923
C-H	[CH2]C(=C)N1CCN=N1 + [H]	3.960
C-N	C=[C]C + C1CN=N[N]1	4.002
C-C	C=[C]N1CCN=N1 + [CH3]	4.419
C-H	[CH]=C(C)N1CCN=N1 + [H]	4.920